Calculated isomers (gas phase, 298.15 K)

**C10H8N2 (±0.5 kcal/mol)**

isomer: enthalpy above the lowest of these (kcal/mol)
N#CC=C=Cc1ccc(N)cc1: 0.0
N#Cc1ccc(C=C=CN)cc1: 1.5
N#CCC#Cc1ccc(N)cc1: 2.4
N#CC1=C[C@@H](c2ccncc2)C1: 4.3
N#Cc1ccc(CC#CN)cc1: 7.2
N#C[C@@H]1C=C1c1ccc(N)cc1: 14.2
N#Cc1ccc([C@@H]2C=C2N)cc1: 16.7
N#CCC1=C[C@@H]1c1ccncc1: 26.5

**C11H17BrN4O5SSi (±0.3 kcal/mol)**

CNC(=O)[C@@H](O)[Si](C)(C)c1c(S(C)(=O)=O)nnc(/C=N\O)c1Br: 0.0
CNC(=O)[C@@H](O)[Si](C)(C)c1c(S(C)(=O)=O)nnc(/C=N/O)c1Br: 0.3

**C13H16F2N4O3 (±0.3 kcal/mol)**

C=Cc1ccc(C(F)(F)N(/C=N/O)C(C)(C)C)c([N+](=O)[O-])n1: 0.0
C=Cc1ccc(C(F)(F)N(/C=N\O)C(C)(C)C)c([N+](=O)[O-])n1: 1.0

**C14H9N5O4S (±0.3 kcal/mol)**

Cc1cc(/N=N/c2cc(OC(=O)c3cnccn3)c(C=O)o2)ns1: 0.0
Cc1cc(/N=N\c2cc(OC(=O)c3cnccn3)c(C=O)o2)ns1: 10.2

**C7H13N3O3S (±0.6 kcal/mol)**

CCO[C@@](N)(CO)Cc1nsc(O)n1: 0.0
CO[C@@H]1C[C@@H]2N[C@]2(NC(=O)O)S[C@H]1N: 7.7
CCO[C@@H](N)c1onnc1SCCO: 50.5

**C7H8F3NO2 (±0.6 kcal/mol)**

CC(=O)N1C[C@@H](C(F)(F)F)CC1=O: 0.0
O=CN1CC[C@@H](C(F)(F)F)CC1=O: 5.1
CC(=O)[C@@H]1CC(=O)N(C(F)(F)F)C1: 15.3
O=C[C@@H]1CCN(C(F)(F)F)C(=O)C1: 23.2
CC(=O)C[C@@H]1NC(=O)[C@H]1C(F)(F)F: 25.6
CC(=O)C[C@@H]1C(=O)N[C@H]1C(F)(F)F: 25.7
C=C(C)[C@@H]1C(=O)N[C@H]1OC(F)(F)F: 38.3
C=C(C)[C@@H]1NC(=O)[C@H]1OC(F)(F)F: 44.5
COCc1ccc(OC(F)(F)F)[nH]1: 44.9
O=C1N[C@@H](C2CC2)[C@@H]1OC(F)(F)F: 53.1
CN(C)c1oc(C(F)(F)F)cc1O: 53.1
CN(C)c1cc(C(F)(F)F)oc1O: 53.6

**C10H20NO2P (±0.6 kcal/mol)**

CC(=O)N[C@@H]1OC[C@@H](P(C)C)C[C@H]1C: 0.0
COC(=O)[C@@H]1CCC[C@@H](P(C)C)CN1: 13.2
COC(=O)[C@@H]1CNCCC[C@H]1P(C)C: 13.7

**C14H17Cl (±0.2 kcal/mol)**

C=C(/C=C/c1ccc(Cl)cc1)C(C)(C)C: 0.0
C=C(/C=C\c1ccc(Cl)cc1)C(C)(C)C: 2.9